## Calculated conformers (isolated molecules, atoms numbered as in the SMILES, hydrogens last, ±0.1 kcal/mol)

### O=C(CCO)[C@@H](C(F)F)S(=O)(=O)c1cncs1

| conformer | shape | ΔE (kcal/mol) |
| --- | --- | --- |
| 1 | O1-C2-C3-C4 -103°; C2-C3-C4-O5 -66°; C3-C4-O5-H22 94°; O1-C2-C6-C7 -58°; C2-C6-C7-F8 -178°; hydrogen bond O5-H···O11 1.95 Å | 0.00 |
| 2 | O1-C2-C3-C4 -40°; C2-C3-C4-O5 -58°; C3-C4-O5-H22 -44°; O1-C2-C6-C7 -29°; C2-C6-C7-F8 -66°; hydrogen bond O5-H···O12 2.15 Å | 0.41 |
| 3 | O1-C2-C3-C4 -1°; C2-C3-C4-O5 -62°; C3-C4-O5-H22 71°; O1-C2-C6-C7 -43°; C2-C6-C7-F8 65°; hydrogen bond O5-H···O1 2.22 Å | 0.96 |
| 4 | O1-C2-C3-C4 95°; C2-C3-C4-O5 67°; C3-C4-O5-H22 -173°; O1-C2-C6-C7 -29°; C2-C6-C7-F8 180° | 0.97 |
| 5 | O1-C2-C3-C4 -5°; C2-C3-C4-O5 65°; C3-C4-O5-H22 -67°; O1-C2-C6-C7 124°; C2-C6-C7-F8 -50°; hydrogen bond O5-H···O1 2.23 Å | 1.30 |

### CSc1cccc(C(C)=O)c1SC[C@@H](C)[C@@H]1[C@@H]2C[C@@H]2CN[C@@H]1F

| conformer | shape | ΔE (kcal/mol) |
| --- | --- | --- |
| 1 | C1-S2-C3-C4 117°; C6-C7-C8-C9 -100°; C7-C11-S12-C13 73°; C11-S12-C13-C14 66°; S12-C13-C14-C15 79° | 0.00 |
| 2 | C1-S2-C3-C4 5°; C6-C7-C8-C9 92°; C7-C11-S12-C13 -86°; C11-S12-C13-C14 175°; S12-C13-C14-C15 -68° | 2.68 |
| 3 | C1-S2-C3-C4 110°; C6-C7-C8-C9 -110°; C7-C11-S12-C13 113°; C11-S12-C13-C14 -121°; S12-C13-C14-C15 -63° | 3.16 |
| 4 | C1-S2-C3-C4 -103°; C6-C7-C8-C9 -112°; C7-C11-S12-C13 -113°; C11-S12-C13-C14 171°; S12-C13-C14-C15 60° | 4.56 |
| 5 | C1-S2-C3-C4 1°; C6-C7-C8-C9 105°; C7-C11-S12-C13 -104°; C11-S12-C13-C14 148°; S12-C13-C14-C15 161° | 5.41 |

### CSc1cccc(C(C)=O)c1SC[C@@H](C)[C@@H]1[C@@H]2C[C@@H]2CN[C@H]1F

| conformer | shape | ΔE (kcal/mol) |
| --- | --- | --- |
| 1 | C1-S2-C3-C4 4°; C6-C7-C8-C9 99°; C7-C11-S12-C13 -67°; C11-S12-C13-C14 -81°; S12-C13-C14-C15 -60° | 0.00 |
| 2 | C1-S2-C3-C4 2°; C6-C7-C8-C9 92°; C7-C11-S12-C13 -80°; C11-S12-C13-C14 157°; S12-C13-C14-C15 69° | 1.21 |
| 3 | C1-S2-C3-C4 -4°; C6-C7-C8-C9 -92°; C7-C11-S12-C13 87°; C11-S12-C13-C14 176°; S12-C13-C14-C15 61° | 3.38 |
| 4 | C1-S2-C3-C4 118°; C6-C7-C8-C9 -132°; C7-C11-S12-C13 56°; C11-S12-C13-C14 96°; S12-C13-C14-C15 167° | 3.91 |
| 5 | C1-S2-C3-C4 -3°; C6-C7-C8-C9 -132°; C7-C11-S12-C13 56°; C11-S12-C13-C14 92°; S12-C13-C14-C15 -62° | 3.94 |

### CSc1cccc(C(C)=O)c1SC[C@@H](C)[C@H]1[C@H]2C[C@@H]2CN[C@@H]1F

| conformer | shape | ΔE (kcal/mol) |
| --- | --- | --- |
| 1 | C1-S2-C3-C4 0°; C6-C7-C8-C9 -133°; C7-C11-S12-C13 109°; C11-S12-C13-C14 -102°; S12-C13-C14-C15 -68° | 0.00 |
| 2 | C1-S2-C3-C4 117°; C6-C7-C8-C9 -101°; C7-C11-S12-C13 78°; C11-S12-C13-C14 73°; S12-C13-C14-C15 70° | 0.13 |
| 3 | C1-S2-C3-C4 1°; C6-C7-C8-C9 96°; C7-C11-S12-C13 -76°; C11-S12-C13-C14 -53°; S12-C13-C14-C15 108° | 0.56 |
| 4 | C1-S2-C3-C4 0°; C6-C7-C8-C9 -129°; C7-C11-S12-C13 113°; C11-S12-C13-C14 -87°; S12-C13-C14-C15 -63° | 0.88 |
| 5 | C1-S2-C3-C4 112°; C6-C7-C8-C9 52°; C7-C11-S12-C13 120°; C11-S12-C13-C14 -83°; S12-C13-C14-C15 -62° | 1.79 |